## Conformers (calculated, gas phase, atoms numbered as in the SMILES, hydrogens last, machine-learned potential, ±0.1 kcal/mol)

### [SiH3]C/C=C/S

conformer: shape | energy above the lowest (kcal/mol)
1: Si1-C2-C3-C4 107°; C3-C4-S5-H13 -141° | 0.00
2: Si1-C2-C3-C4 112°; C3-C4-S5-H13 2° | 0.18
3: Si1-C2-C3-C4 0°; C3-C4-S5-H13 0° | 1.44

### [SiH3]C/C=C/c1cccs1

1: Si1-C2-C3-C4 -109°; C3-C4-C5-C6 174° | 0.00
2: Si1-C2-C3-C4 106°; C3-C4-C5-C6 8° | 1.12
3: Si1-C2-C3-C4 0°; C3-C4-C5-C6 179° | 1.45
4: Si1-C2-C3-C4 0°; C3-C4-C5-C6 0° | 2.69